Calculated reaction energies (gas phase, 298.15 K, machine-learned potential, ±0.6 kcal/mol)

reaction: type; heat of reaction (kcal/mol)
C=CCSSCC(=C)C + O ⇌ C=C(C)CSSCC(C)O: addition of water to the C=C bond; -14.0
C=CCSSCC(=C)C + BrBr ⇌ C=C(C)CSSCC(Br)CBr: addition of bromine to the C=C bond; -29.2
C=CCSSCC(=C)C + C=CC=C ⇌ C=C(C)CSSCC1CC=CCC1: Diels-Alder reaction with 1,3-butadiene; -40.1
C=CCSSCC(=C)C + Br ⇌ C=C(C)CSSCC(C)Br: addition of hydrogen bromide to the C=C bond; -17.7
C=CCSSCC(=C)C + [H][H] ⇌ C=CCSSCC(C)C: hydrogenation of the C=C bond; -27.4
C=CCSSCC(=C)C + [H][H] ⇌ C=C(C)CSSCCC: hydrogenation of the C=C bond; -30.1
C=CCSSCC(=C)C + Cl ⇌ C=C(C)CSSCC(C)Cl: addition of hydrogen chloride to the C=C bond; -16.9
C=CCSSCC(=C)C + Br ⇌ C=CCSSCC(C)(C)Br: addition of hydrogen bromide to the C=C bond; -17.1